Calculated vibrations (gas phase, harmonic)

C[C@@H]1CS[C@@H]2[C@@H]1CNC[C@H]2N, C8H16N2S:

Frequencies (harmonic, cm-1): 90, 111, 159, 203, 210, 235, 265, 299, 330, 355, 381, 421, 435, 490, 524, 569, 628, 732, 753, 798, 848, 870, 893, 908, 948, 958, 971, 1002, 1047, 1066, 1079, 1105, 1118, 1136, 1154, 1169, 1191, 1206, 1217, 1248, 1265, 1299, 1301, 1320, 1344, 1361, 1369, 1376, 1392, 1401, 1416, 1423, 1484, 1493, 1495, 1500, 1507, 1513, 1656, 2987, 3007, 3010, 3033, 3036, 3039, 3041, 3065, 3088, 3107, 3114, 3118, 3120, 3483, 3520, 3570
Zero-point energy: 152.1 kcal/mol
Entropy at 298.15 K (vibrations below 60 cm^-1 counted as 60): 420.3 J/(mol K)
Rotational constants (GHz): 1.322, 0.902, 0.609

C[C@@H]1CS[C@@H]2[C@H]1CNC[C@@H]2N, C8H16N2S:

Frequencies (harmonic, cm-1): 92, 116, 137, 224, 236, 251, 305, 329, 354, 386, 397, 431, 459, 474, 575, 606, 725, 749, 757, 809, 836, 889, 898, 906, 927, 943, 958, 966, 1029, 1057, 1088, 1099, 1122, 1127, 1152, 1171, 1183, 1191, 1238, 1259, 1267, 1288, 1304, 1327, 1344, 1352, 1360, 1382, 1406, 1412, 1414, 1427, 1482, 1494, 1497, 1500, 1506, 1517, 1651, 2939, 2951, 3006, 3029, 3035, 3049, 3052, 3077, 3082, 3103, 3104, 3113, 3116, 3486, 3549, 3577
Zero-point energy: 152.5 kcal/mol
Entropy at 298.15 K (vibrations below 60 cm^-1 counted as 60): 413.7 J/(mol K)
Rotational constants (GHz): 1.269, 0.990, 0.692

C[C@@H]1CS[C@@H]2[C@H]1CNC[C@H]2N, C8H16N2S:

Frequencies (harmonic, cm-1): 92, 103, 131, 212, 234, 249, 284, 303, 342, 382, 391, 395, 421, 474, 522, 566, 684, 751, 776, 795, 831, 883, 894, 922, 945, 951, 968, 994, 1030, 1070, 1090, 1106, 1125, 1149, 1162, 1172, 1185, 1197, 1229, 1249, 1264, 1278, 1296, 1321, 1331, 1354, 1367, 1380, 1404, 1409, 1414, 1433, 1484, 1496, 1499, 1501, 1506, 1518, 1656, 2914, 2936, 3012, 3028, 3038, 3050, 3061, 3074, 3080, 3103, 3104, 3114, 3117, 3479, 3549, 3566
Zero-point energy: 152.1 kcal/mol
Entropy at 298.15 K (vibrations below 60 cm^-1 counted as 60): 419.3 J/(mol K)
Rotational constants (GHz): 1.214, 1.002, 0.619

C=C(C)[C@@H](O)[C@@H](O)CCl, C6H11ClO2:

Frequencies (harmonic, cm-1): 55, 85, 100, 142, 186, 220, 263, 309, 354, 389, 396, 444, 463, 518, 552, 648, 732, 806, 855, 886, 936, 939, 991, 1015, 1064, 1067, 1124, 1134, 1205, 1252, 1263, 1282, 1304, 1345, 1401, 1413, 1421, 1438, 1460, 1484, 1493, 1502, 1708, 2985, 3028, 3040, 3086, 3107, 3131, 3156, 3177, 3257, 3800, 3802
Zero-point energy: 104.7 kcal/mol
Entropy at 298.15 K (vibrations below 60 cm^-1 counted as 60): 421.0 J/(mol K)
Rotational constants (GHz): 2.031, 0.813, 0.717

OOC/C=C\c1ccc(F)cc1, C9H9FO2:

Frequencies (harmonic, cm-1): 48, 56, 101, 136, 160, 194, 220, 294, 329, 402, 421, 430, 454, 490, 562, 627, 652, 716, 757, 787, 837, 852, 871, 891, 965, 993, 1001, 1003, 1035, 1053, 1092, 1120, 1182, 1214, 1242, 1267, 1271, 1322, 1338, 1355, 1386, 1437, 1454, 1530, 1553, 1633, 1656, 1692, 3041, 3092, 3148, 3182, 3184, 3201, 3216, 3218, 3786
Zero-point energy: 101.7 kcal/mol
Entropy at 298.15 K (vibrations below 60 cm^-1 counted as 60): 439.4 J/(mol K)
Rotational constants (GHz): 1.768, 0.490, 0.395

NC(=O)OC[C@@H]1[C@@H](OCc2nnon2)[C@@H](S)C[C@@H]1N, C9H15N5O4S:

Frequencies (harmonic, cm-1): 22, 31, 43, 54, 72, 78, 110, 118, 125, 164, 186, 212, 228, 253, 272, 291, 299, 325, 346, 391, 405, 416, 456, 495, 524, 533, 574, 620, 647, 663, 681, 686, 697, 728, 786, 818, 848, 870, 882, 897, 922, 937, 949, 980, 1000, 1020, 1039, 1051, 1078, 1086, 1095, 1119, 1137, 1158, 1167, 1176, 1193, 1201, 1260, 1270, 1273, 1302, 1324, 1329, 1334, 1347, 1353, 1365, 1385, 1398, 1427, 1429, 1435, 1462, 1489, 1493, 1499, 1582, 1628, 1665, 1791, 2700, 3012, 3024, 3063, 3068, 3086, 3089, 3103, 3112, 3134, 3163, 3496, 3586, 3616, 3747
Zero-point energy: 167.2 kcal/mol
Entropy at 298.15 K (vibrations below 60 cm^-1 counted as 60): 587.8 J/(mol K)
Rotational constants (GHz): 0.457, 0.279, 0.197